## Calculated conformers of CC(=O)COC(=O)/C=C/[SiH3] (gas phase, atoms numbered as in the SMILES, hydrogens last, from a machine-learned potential, ±0.4 kJ/mol)

| conformer | shape | ΔE (kJ/mol) |
| --- | --- | --- |
| 1 | C1-C2-C4-O5 -171°; C2-C4-O5-C6 72°; C4-O5-C6-O7 5°; O5-C6-C8-C9 180° | 0.0 |
| 2 | C1-C2-C4-O5 -5°; C2-C4-O5-C6 -78°; C4-O5-C6-O7 2°; O5-C6-C8-C9 -179° | 0.9 |
| 3 | C1-C2-C4-O5 171°; C2-C4-O5-C6 -72°; C4-O5-C6-O7 -6°; O5-C6-C8-C9 -4° | 2.4 |
| 4 | C1-C2-C4-O5 -2°; C2-C4-O5-C6 -80°; C4-O5-C6-O7 3°; O5-C6-C8-C9 1° | 3.4 |